## Bonds broken and formed, computed (isolated molecules, 298.15 K, bond dissociation enthalpies in kcal/mol, ±0.6 kcal/mol)

COC(=O)CC(=O)C=CCC=O + BrBr (bromine) -> COC(=O)CC(=O)C=CCBr + O=CBr
Broken: C-C in COC(=O)CC(=O)C=CCC=O 66.2, Br-Br in BrBr (bromine) 46.0
Formed: C-Br in COC(=O)CC(=O)C=CCBr 53.1, C-Br in O=CBr 67.7
ΔH = 112.2 - 120.8 = -8.6 kcal/mol